Calculated conformers (isolated molecules, atoms numbered as in the SMILES, hydrogens last, ±0.004 eV)

C[C@H](C[C@@H]1CCC[C@H]2CN[C@H]21)c1c[nH]c(O)c1:

conformer,shape,ΔE (eV)
1,C1-C2-C3-C4 179°; C2-C3-C4-C5 -69°; C1-C2-C12-C13 -120°; N14-C15-O16-H38 -180°,0.000
2,C1-C2-C3-C4 178°; C2-C3-C4-C5 -64°; C1-C2-C12-C13 -120°; N14-C15-O16-H38 179°,0.083
3,C1-C2-C3-C4 178°; C2-C3-C4-C5 -66°; C1-C2-C12-C13 46°; N14-C15-O16-H38 -178°,0.129
4,C1-C2-C3-C4 156°; C2-C3-C4-C5 -178°; C1-C2-C12-C13 -109°; N14-C15-O16-H38 176°,0.137

C[C@H](C[C@H]1CCCSC1)c1cnc2nncnc2n1:

conformer,shape,ΔE (eV)
1,C1-C2-C3-C4 178°; C2-C3-C4-C5 172°; C1-C2-C10-C11 -109°; C3 on C4 equatorial,0.000
2,C1-C2-C3-C4 160°; C2-C3-C4-C5 62°; C1-C2-C10-C11 -98°; C3 on C4 equatorial,0.036
3,C1-C2-C3-C4 58°; C2-C3-C4-C5 59°; C1-C2-C10-C11 -122°; C3 on C4 equatorial,0.037
4,C1-C2-C3-C4 172°; C2-C3-C4-C5 -55°; C1-C2-C10-C11 -110°; C3 on C4 equatorial,0.063
5,C1-C2-C3-C4 174°; C2-C3-C4-C5 -49°; C1-C2-C10-C11 60°; C3 on C4 equatorial,0.074

C[C@H](C[C@H]1N[C@H]1CO)[C@@H](N)O:

conformer,shape,ΔE (eV)
1,C1-C2-C3-C4 -62°; C2-C3-C4-N5 176°; N5-C6-C7-O8 157°; C6-C7-O8-H23 -77°; C1-C2-C9-N10 58°; hydrogen bond O8-H···O11 1.89 Å,0.000
2,C1-C2-C3-C4 63°; C2-C3-C4-N5 41°; N5-C6-C7-O8 16°; C6-C7-O8-H23 -26°; C1-C2-C9-N10 175°; hydrogen bond O8-H···N5 2.01 Å,0.019
3,C1-C2-C3-C4 -62°; C2-C3-C4-N5 173°; N5-C6-C7-O8 155°; C6-C7-O8-H23 -72°; C1-C2-C9-N10 60°; hydrogen bond O8-H···O11 1.93 Å,0.060
4,C1-C2-C3-C4 177°; C2-C3-C4-N5 83°; N5-C6-C7-O8 29°; C6-C7-O8-H23 -165°; C1-C2-C9-N10 77°; hydrogen bond O11-H···N5 1.98 Å,0.073
5,C1-C2-C3-C4 -172°; C2-C3-C4-N5 -141°; N5-C6-C7-O8 165°; C6-C7-O8-H23 -36°; C1-C2-C9-N10 76°; hydrogen bond O8-H···O11 1.98 Å,0.080